Bonds broken and formed, calculated (isolated molecules, 298.15 K, bond dissociation enthalpies in kJ/mol, ±2 kJ/mol)

CC(=O)N(C)Cc1ccc(Cl)cc1 + hydrogen sulfide, S → SCc1ccc(Cl)cc1 + N-methylacetamide, CNC(C)=O; broken C-N in CC(=O)N(C)Cc1ccc(Cl)cc1 324.9, S-H in hydrogen sulfide, S 380.5; formed C-S in SCc1ccc(Cl)cc1 259.2, N-H in N-methylacetamide, CNC(C)=O 447.2; ΔH 705.4 - 706.4 = -1.0 kJ/mol